Enthalpies of homolysis (calculated, isolated molecules, 298.15 K, some bonds left out, ±0.02 eV):

**O=C1CCCC1CCO**

{"bond": "C-C", "radicals_formed": "O=C1[CH]CCC1 + [CH2]CO", "enthalpy_of_homolysis_ev": 3.611}
{"bond": "C-C", "radicals_formed": "[CH2]C1CCCC1=O + [CH2]O", "enthalpy_of_homolysis_ev": 3.825}
{"bond": "C-O", "radicals_formed": "[CH2]CC1CCCC1=O + [OH]", "enthalpy_of_homolysis_ev": 4.151}
{"bond": "C-H", "radicals_formed": "O=C1[CH]CCC1CCO + [H]", "enthalpy_of_homolysis_ev": 3.957}
{"bond": "C-H", "radicals_formed": "O=C1C[CH]CC1CCO + [H]", "enthalpy_of_homolysis_ev": 4.285}
{"bond": "C-H", "radicals_formed": "O=C1CC[CH]C1CCO + [H]", "enthalpy_of_homolysis_ev": 4.300}
{"bond": "C-H", "radicals_formed": "O=C1CCC[C]1CCO + [H]", "enthalpy_of_homolysis_ev": 3.758}
{"bond": "C-H", "radicals_formed": "O=C1CCCC1[CH]CO + [H]", "enthalpy_of_homolysis_ev": 4.247}
{"bond": "C-H", "radicals_formed": "O=C1CCCC1C[CH]O + [H]", "enthalpy_of_homolysis_ev": 4.011}
{"bond": "O-H", "radicals_formed": "[O]CCC1CCCC1=O + [H]", "enthalpy_of_homolysis_ev": 4.589}

**CSc1cccnc1**

{"bond": "C-S", "radicals_formed": "[CH3] + [S]c1cccnc1", "enthalpy_of_homolysis_ev": 2.928}
{"bond": "C-S", "radicals_formed": "C[S] + [c]1cccnc1", "enthalpy_of_homolysis_ev": 3.741}
{"bond": "C-H", "radicals_formed": "[CH2]Sc1cccnc1 + [H]", "enthalpy_of_homolysis_ev": 4.089}
{"bond": "C-H", "radicals_formed": "CSc1[c]ccnc1 + [H]", "enthalpy_of_homolysis_ev": 4.840}
{"bond": "C-H", "radicals_formed": "CSc1c[c]cnc1 + [H]", "enthalpy_of_homolysis_ev": 4.896}
{"bond": "C-H", "radicals_formed": "CSc1cc[c]nc1 + [H]", "enthalpy_of_homolysis_ev": 4.675}
{"bond": "C-H", "radicals_formed": "CSc1[c]nccc1 + [H]", "enthalpy_of_homolysis_ev": 4.601}

**CCC(N)CN(C)C**

{"bond": "C-C", "radicals_formed": "[CH3] + [CH2]C(N)CN(C)C", "enthalpy_of_homolysis_ev": 3.900}
{"bond": "C-C", "radicals_formed": "[CH2]C + CN(C)C[CH]N", "enthalpy_of_homolysis_ev": 3.508}
{"bond": "C-N", "radicals_formed": "CC[CH]CN(C)C + [NH2]", "enthalpy_of_homolysis_ev": 3.774}
{"bond": "C-C", "radicals_formed": "CC[CH]N + [CH2]N(C)C", "enthalpy_of_homolysis_ev": 3.296}
{"bond": "C-N", "radicals_formed": "[CH2]C(N)CC + C[N]C", "enthalpy_of_homolysis_ev": 3.511}
{"bond": "C-N", "radicals_formed": "CCC(N)C[N]C + [CH3]", "enthalpy_of_homolysis_ev": 3.401}
{"bond": "C-H", "radicals_formed": "[CH2]CC(N)CN(C)C + [H]", "enthalpy_of_homolysis_ev": 4.388}
{"bond": "C-H", "radicals_formed": "C[CH]C(N)CN(C)C + [H]", "enthalpy_of_homolysis_ev": 4.323}
{"bond": "C-H", "radicals_formed": "CC[C](N)CN(C)C + [H]", "enthalpy_of_homolysis_ev": 3.904}
{"bond": "N-H", "radicals_formed": "CCC([NH])CN(C)C + [H]", "enthalpy_of_homolysis_ev": 4.357}
{"bond": "C-H", "radicals_formed": "CCC(N)[CH]N(C)C + [H]", "enthalpy_of_homolysis_ev": 4.065}
{"bond": "C-H", "radicals_formed": "[CH2]N(C)CC(N)CC + [H]", "enthalpy_of_homolysis_ev": 4.043}

**N#CC1CCCC1OO**

{"bond": "C-C", "radicals_formed": "[C]#N + OOC1[CH]CCC1", "enthalpy_of_homolysis_ev": 5.131}
{"bond": "C-O", "radicals_formed": "N#CC1[CH]CCC1 + [O]O", "enthalpy_of_homolysis_ev": 3.064}
{"bond": "O-O", "radicals_formed": "N#CC1CCCC1[O] + [OH]", "enthalpy_of_homolysis_ev": 1.956}
{"bond": "C-H", "radicals_formed": "N#C[C]1CCCC1OO + [H]", "enthalpy_of_homolysis_ev": 3.922}
{"bond": "C-H", "radicals_formed": "N#CC1[CH]CCC1OO + [H]", "enthalpy_of_homolysis_ev": 4.281}
{"bond": "C-H", "radicals_formed": "N#CC1C[CH]CC1OO + [H]", "enthalpy_of_homolysis_ev": 4.278}
{"bond": "C-H", "radicals_formed": "N#CC1CC[CH]C1OO + [H]", "enthalpy_of_homolysis_ev": 4.239}
{"bond": "O-H", "radicals_formed": "N#CC1CCCC1O[O] + [H]", "enthalpy_of_homolysis_ev": 3.767}

**BrCOCC1CO1**

{"bond": "C-Br", "radicals_formed": "[Br] + [CH2]OCC1CO1", "enthalpy_of_homolysis_ev": 3.015}
{"bond": "C-O", "radicals_formed": "[CH2]Br + [O]CC1CO1", "enthalpy_of_homolysis_ev": 3.808}
{"bond": "C-O", "radicals_formed": "[O]CBr + [CH2]C1CO1", "enthalpy_of_homolysis_ev": 3.612}
{"bond": "C-C", "radicals_formed": "[CH2]OCBr + [CH]1CO1", "enthalpy_of_homolysis_ev": 4.091}
{"bond": "C-H", "radicals_formed": "Br[CH]OCC1CO1 + [H]", "enthalpy_of_homolysis_ev": 4.241}
{"bond": "C-H", "radicals_formed": "BrCO[CH]C1CO1 + [H]", "enthalpy_of_homolysis_ev": 4.145}
{"bond": "C-H", "radicals_formed": "BrCOC[C]1CO1 + [H]", "enthalpy_of_homolysis_ev": 4.466}
{"bond": "C-H", "radicals_formed": "BrCOCC1[CH]O1 + [H]", "enthalpy_of_homolysis_ev": 4.510}

**N#CCCC(F)F**

{"bond": "C-C", "radicals_formed": "[C]#N + [CH2]CC(F)F", "enthalpy_of_homolysis_ev": 5.197}
{"bond": "C-C", "radicals_formed": "[CH2]C#N + [CH2]C(F)F", "enthalpy_of_homolysis_ev": 3.668}
{"bond": "C-C", "radicals_formed": "[CH2]CC#N + F[CH]F", "enthalpy_of_homolysis_ev": 4.159}
{"bond": "C-F", "radicals_formed": "N#CCC[CH]F + [F]", "enthalpy_of_homolysis_ev": 5.246}
{"bond": "C-H", "radicals_formed": "N#C[CH]CC(F)F + [H]", "enthalpy_of_homolysis_ev": 4.065}
{"bond": "C-H", "radicals_formed": "N#CC[CH]C(F)F + [H]", "enthalpy_of_homolysis_ev": 4.449}
{"bond": "C-H", "radicals_formed": "N#CCC[C](F)F + [H]", "enthalpy_of_homolysis_ev": 4.415}

**O=CCO[N+](=O)[O-]**

{"bond": "C-C", "radicals_formed": "[CH]=O + [CH2]O[N+](=O)[O-]", "enthalpy_of_homolysis_ev": 3.473}
{"bond": "C-O", "radicals_formed": "[CH2]C=O + [O][N+](=O)[O-]", "enthalpy_of_homolysis_ev": 3.130}
{"bond": "C-H", "radicals_formed": "O=[C]CO[N+](=O)[O-] + [H]", "enthalpy_of_homolysis_ev": 3.894}
{"bond": "N-O", "radicals_formed": "[O]CC=O + O=[N+][O-]", "enthalpy_of_homolysis_ev": 1.731}

**O=C=CC=CCF**

{"bond": "C-C", "radicals_formed": "[CH]=C=O + [CH]=CCF", "enthalpy_of_homolysis_ev": 4.681}
{"bond": "C-C", "radicals_formed": "[CH]=CC=C=O + [CH2]F", "enthalpy_of_homolysis_ev": 4.489}
{"bond": "C-F", "radicals_formed": "[CH2]C=CC=C=O + [F]", "enthalpy_of_homolysis_ev": 4.065}
{"bond": "C-H", "radicals_formed": "O=C=[C]C=CCF + [H]", "enthalpy_of_homolysis_ev": 4.183}
{"bond": "C-H", "radicals_formed": "O=C=C[C]=CCF + [H]", "enthalpy_of_homolysis_ev": 4.641}
{"bond": "C-H", "radicals_formed": "O=C=CC=[C]CF + [H]", "enthalpy_of_homolysis_ev": 4.826}
{"bond": "C-H", "radicals_formed": "O=C=CC=C[CH]F + [H]", "enthalpy_of_homolysis_ev": 3.522}